Calculated conformers of FC(F)c1ccc(C[C@H](F)OC#CC2(C(F)(F)F)CCCC2)cn1 (isolated molecules, atoms numbered as in the SMILES, hydrogens last, from a machine-learned potential, ±0.4 kJ/mol)

conformer: shape, relative energy (kJ/mol)
- 1: F1-C2-C4-C5 -44°; C6-C7-C8-C9 88°; C7-C8-C9-F10 61°; C8-C9-O11-C12 -172°; C13-C14-C15-F16 -60°, 0.0
- 2: F1-C2-C4-C5 -79°; C6-C7-C8-C9 -92°; C7-C8-C9-F10 -65°; C8-C9-O11-C12 -171°; C13-C14-C15-F16 61°, 0.6
- 3: F1-C2-C4-C5 -54°; C6-C7-C8-C9 78°; C7-C8-C9-F10 -64°; C8-C9-O11-C12 -169°; C13-C14-C15-F16 180°, 1.5
- 4: F1-C2-C4-C5 -59°; C6-C7-C8-C9 -80°; C7-C8-C9-F10 61°; C8-C9-O11-C12 -169°; C13-C14-C15-F16 -61°, 2.6
- 5: F1-C2-C4-C5 -56°; C6-C7-C8-C9 80°; C7-C8-C9-F10 180°; C8-C9-O11-C12 -99°; C13-C14-C15-F16 58°, 3.3